Interaction energies, calculated (gas phase, molecules kept rigid in the shapes that they have in contact, zero with the same shapes far apart, from a machine-learned potential, ±0.004 eV)

CSC (dimethyl sulfide) and ClC(Cl)Cl (chloroform), S···Cl

distance (Å): energy (eV)
- 3.57: -0.138
- 3.77: -0.211
- 3.97: -0.230
- 4.17: -0.219
- 4.37: -0.195
- 4.67: -0.154
- 4.97: -0.116
- 5.47: -0.069
- 5.97: -0.041
- 6.97: -0.016
- 7.97: -0.006
- 9.97: -0.001

CC#C/C=N/N and CC=O (acetaldehyde), C···C

- 2.85: -0.153
- 3.05: -0.238
- 3.25: -0.257
- 3.45: -0.246
- 3.65: -0.223
- 3.95: -0.182
- 4.25: -0.145
- 4.75: -0.098
- 5.25: -0.066
- 6.25: -0.030
- 7.25: -0.015
- 9.25: -0.005

COC[C@@H](N)O and O=c1cc[nH]c(=O)[nH]1 (uracil), N···H

- 1.43: -0.275
- 1.63: -0.723
- 1.83: -0.820
- 2.03: -0.769
- 2.23: -0.666
- 2.53: -0.503
- 2.83: -0.368
- 3.33: -0.217
- 3.83: -0.132
- 4.83: -0.055
- 5.83: -0.026
- 7.83: -0.009

CSCOC=O and CC(C)=O (acetone), O···C

- 2.65: -0.196
- 2.85: -0.279
- 3.05: -0.299
- 3.25: -0.287
- 3.45: -0.262
- 3.75: -0.217
- 4.05: -0.175
- 4.55: -0.121
- 5.05: -0.083
- 6.05: -0.041
- 7.05: -0.023
- 9.05: -0.009

C/C(O)=C/Cl and CC(C)=O (acetone), C···C

- 2.89: -0.101
- 3.09: -0.185
- 3.29: -0.204
- 3.49: -0.194
- 3.69: -0.171
- 3.99: -0.134
- 4.29: -0.102
- 4.79: -0.064
- 5.29: -0.041
- 6.29: -0.019
- 7.29: -0.011
- 9.29: -0.005

NCS and CNC(C)=O (N-methylacetamide), S···C

- 3.09: -0.232
- 3.29: -0.330
- 3.49: -0.354
- 3.69: -0.339
- 3.89: -0.307
- 4.19: -0.248
- 4.49: -0.195
- 4.99: -0.128
- 5.49: -0.085
- 6.49: -0.041
- 7.49: -0.023
- 9.49: -0.009